Calculated bonds broken and formed (gas phase, 298.15 K, bond dissociation enthalpies in kJ/mol, ±2 kJ/mol):

Nc1cccc(NCC2CC2)c1 + ClCl → Nc1cccc(NCCl)c1 + ClC1CC1
Broken: C-C in Nc1cccc(NCC2CC2)c1 377.4, Cl-Cl in ClCl 242.0
Formed: C-Cl in Nc1cccc(NCCl)c1 329.6, C-Cl in ClC1CC1 383.8
ΔH = 619.4 - 713.4 = -94.0 kJ/mol

Nc1cccc(NCO)c1 + Cl → OCCl + Nc1cccc(N)c1
Broken: C-N in Nc1cccc(NCO)c1 313.0, Cl-H in Cl 431.1
Formed: C-Cl in OCCl 348.1, N-H in Nc1cccc(N)c1 379.6
ΔH = 744.1 - 727.7 = 16.4 kJ/mol

Nc1cccc(NCS)c1 + S → Nc1cccc(S)c1 + NCS
Broken: C-N in Nc1cccc(NCS)c1 422.5, S-H in S 380.5
Formed: C-S in Nc1cccc(S)c1 367.0, N-H in NCS 421.2
ΔH = 803.0 - 788.2 = 14.8 kJ/mol